## Calculated bond strengths (gas phase, 298.15 K, ±0.02 eV)

### O=CC=CP(=O)(O)O

bond,radicals formed,bond dissociation enthalpy (eV)
O-P,O=CC=C[P](=O)O + [OH],5.227
O-H,[O]P(=O)(O)C=CC=O + [H],5.007
C-H,O=C[C]=CP(=O)(O)O + [H],4.706
C-H,O=CC=[C]P(=O)(O)O + [H],4.641
C-P,[CH]=CC=O + O=[P](O)O,4.357
C-C,[CH]=O + [CH]=CP(=O)(O)O,4.106
C-H,O=[C]C=CP(=O)(O)O + [H],3.946

### O=CC=C[SiH3]

bond,radicals formed,bond dissociation enthalpy (eV)
C-H,O=C[C]=C[SiH3] + [H],4.573
C-H,O=CC=[C][SiH3] + [H],4.504
C-Si,[CH]=CC=O + [SiH3],4.233
C-C,[CH]=O + [CH]=C[SiH3],4.062
C-H,O=[C]C=C[SiH3] + [H],3.938
Si-H,O=CC=C[SiH2] + [H],3.883

### O=CC=Cc1ccc([N+](=O)[O-])cc1

bond,radicals formed,bond dissociation enthalpy (eV)
C-C,[CH]=CC=O + O=[N+]([O-])c1cc[c]cc1,5.126
C-H,O=CC=Cc1c[c]c([N+](=O)[O-])cc1 + [H],5.021
C-H,O=CC=Cc1[c]cc([N+](=O)[O-])cc1 + [H],4.910
C-H,O=C[C]=Cc1ccc([N+](=O)[O-])cc1 + [H],4.884
C-H,O=CC=[C]c1ccc([N+](=O)[O-])cc1 + [H],4.500
C-C,[CH]=O + [CH]=Cc1ccc([N+](=O)[O-])cc1,4.212
C-H,O=[C]C=Cc1ccc([N+](=O)[O-])cc1 + [H],3.630
C-N,O=CC=Cc1cc[c]cc1 + O=[N+][O-],3.158